Computed isomers (isolated molecules, 298.15 K):

C6H6BrN (±1.5 kJ/mol)

isomer         relative enthalpy (kJ/mol)
Cc1cccnc1Br    0.0
Cc1ccnc(Br)c1  0.1
Cc1ccc(Br)nc1  3.8
BrCc1ccccn1    5.4

C15H34BNO5Si (±1.4 kJ/mol)

isomer                                                           relative enthalpy (kJ/mol)
CC(C)[C@@H]1[C@@H](CO)[C@@H](N(C)C)CO[C@@]1(OCB(O)O)[Si](C)(C)C  0.0
CC(C)[C@@H]1[C@@H](CO)[C@H](N(C)C)CO[C@@]1(OCB(O)O)[Si](C)(C)C   6.9
CC(C)[C@@H]1[C@H](CO)[C@@H](N(C)C)CO[C@@]1(OCB(O)O)[Si](C)(C)C   29.9

C8H14ClN3O2 (±1 kJ/mol)

isomer                                      relative enthalpy (kJ/mol)
C[C@@]1(C(N)=O)C[C@H](/C=N/O)[C@@]1(Cl)CN   0.0
C[C@@]1(C(N)=O)C[C@@H](/C=N\O)[C@]1(Cl)CN   2.5
C[C@@]1(C(N)=O)C[C@@H](/C=N\O)[C@@]1(Cl)CN  7.4
C[C@@]1(C(N)=O)C[C@@H](/C=N/O)[C@@]1(Cl)CN  10.3

C13H16N6O (±1.3 kJ/mol)

isomer                            relative enthalpy (kJ/mol)
NCc1nncn1CC/C=N/c1cccc(/C=N/O)c1  0.0
NCc1nncn1CC/C=N\c1cccc(/C=N/O)c1  0.4
NCc1nncn1CC/C=N/c1cccc(/C=N\O)c1  0.6
NCc1nncn1CC/C=N\c1cccc(/C=N\O)c1  14.0

C6H9BrO (±0.8 kJ/mol)

isomer                    relative enthalpy (kJ/mol)
CC(=O)C[C@@H]1C[C@@H]1Br  0.0
CC(=O)C[C@@H]1C[C@H]1Br   3.3

C5H8F2OSi (±1.7 kJ/mol)

isomer                       relative enthalpy (kJ/mol)
O=C[C@@H](/C=C/[SiH3])C(F)F  0.0
C#CCCO[SiH2]C(F)F            11.5

C9H15O2P (±0.9 kJ/mol)

isomer                          relative enthalpy (kJ/mol)
C=C(C)[C@@H](O)/C=C/C(=O)P(C)C  0.0
C=C(C)[C@@H](O)/C=C\C(=O)P(C)C  8.1

C12H22BClF2N2O3 (±1.3 kJ/mol)

isomer                                                 relative enthalpy (kJ/mol)
OB(O)N[C@@H]1CCCC[C@H]1O[C@@]1(Cl)CCN[C@@H](C(F)F)C1   0.0
OB(O)N[C@@H]1CCCC[C@@H]1O[C@@]1(Cl)CCN[C@@H](C(F)F)C1  9.6
OB(O)N[C@@H]1CCCC[C@@H]1O[C@]1(Cl)CCN[C@H](C(F)F)C1    13.4
OB(O)N[C@@H]1CCCC[C@@H]1O[C@]1(Cl)CCN[C@@H](C(F)F)C1   18.3